Enthalpies of isomers (computed, isolated molecules, 298.15 K)

**C22H23NO (±0.3 kcal/mol)**

| isomer | relative enthalpy (kcal/mol) |
| --- | --- |
| c1ccc(OC[C@@H]2CC[C@H](Cc3ccnc4ccccc34)C2)cc1 | 0.2 |
| c1ccc(OC[C@@H]2CC[C@@H](Cc3ccnc4ccccc34)C2)cc1 | 0.0 |

**C7H14O2Si (±0.5 kcal/mol)**

| isomer | relative enthalpy (kcal/mol) |
| --- | --- |
| C[Si](C)(C)C1(C(=O)O)CC1 | 23.4 |
| C[Si](C)(C)OC(=O)C1CC1 | 0.0 |
| CC(C)(C)C(=O)CC(=O)[SiH3] | 60.3 |
| O=C(O)C[SiH2]CC1CCC1 | 46.8 |
| COC(=O)C[SiH2]C1CCC1 | 58.9 |
| CCC(=O)C(=O)[Si](C)(C)C | 33.8 |
| CC(=O)OC[SiH2]C1CCC1 | 62.5 |
| C[Si](C)(C)C(=O)CCC=O | 36.1 |

**C12H19BN2O4S (±0.3 kcal/mol)**

| isomer | relative enthalpy (kcal/mol) |
| --- | --- |
| OB(O)CS[C@@H]1C[C@]2(Oc3ncco3)CCCC[C@H]2N1 | 1.6 |
| OB(O)CS[C@@H]1C[C@@]2(Oc3ncco3)CCCC[C@@H]2N1 | 0.0 |
| OB(O)CS[C@@H]1C[C@@]2(Oc3ncco3)CCCC[C@H]2N1 | 2.1 |
| OB(O)CS[C@@H]1C[C@]2(Oc3ncco3)CCCC[C@@H]2N1 | 4.7 |

**C10H13NO2 (±0.6 kcal/mol)**

| isomer | relative enthalpy (kcal/mol) |
| --- | --- |
| Cc1cc(C(=O)O)cc(N(C)C)c1 | 10.7 |
| CC(C)(C)c1ncccc1C(=O)O | 8.7 |
| NCC(=O)C[C@@H](O)c1ccccc1 | 22.9 |
| N#CCCC(=O)/C=C(\O)C1CCC1 | 41.7 |
| CC[C@@H](N=O)c1ccc(OC)cc1 | 79.8 |
| C#CC/C=N\OC(=O)CC1CCC1 | 112.7 |
| N[C@@H](CCc1ccccc1)C(=O)O | 4.6 |
| Nc1ccc(CCCC(=O)O)cc1 | 0.0 |

**C11H22N4OS (±0.3 kcal/mol)**

| isomer | relative enthalpy (kcal/mol) |
| --- | --- |
| NC[C@@H]1SCN[C@H]2CCCCN[C@@H]2[C@@H]1C(N)=O | 6.5 |
| NC[C@@H]1SCN[C@@H]2CCCCN[C@H]2[C@H]1C(N)=O | 0.0 |
| NC[C@@H]1SCN[C@@H]2CCCCN[C@H]2[C@@H]1C(N)=O | 2.5 |
| NC[C@@H]1SCN[C@@H]2CCCCN[C@@H]2[C@H]1C(N)=O | 6.5 |

**C10H17NO (±0.2 kcal/mol)**

| isomer | relative enthalpy (kcal/mol) |
| --- | --- |
| CN(C)/C=C/C=C\C=C/CCO | 1.0 |
| CN(C)/C=C/C=C\C=C\CCO | 0.0 |
| CN(C)/C=C/C=C/C=C\CCO | 1.1 |
| CN(C)/C=C/C=C/C=C/CCO | 0.6 |